Electron affinities of radicals (computed, gas phase, 298.15 K, ±0.03 eV):

radical                                       anion                                          electron affinity (eV)
CC1(F)CC[N]C1                                 CC1(F)CC[N-]C1                                 0.869
CC1(N(CC(O)N([O])CN)c2cnc(F)nc2)CO1           CC1(N(CC(O)N([O-])CN)c2cnc(F)nc2)CO1           1.864
CC1(N([CH]C(=O)O)c2c(C(F)F)cnnc2S)CCOCC(F)C1  CC1(N([CH-]C(=O)O)c2c(C(F)F)cnnc2S)CCOCC(F)C1  2.406
CC1(F)CCC([S])CCC1CSc1cnncn1                  CC1(F)CCC([S-])CCC1CSc1cnncn1                  2.659
CC1(N(CC(=O)O)c2c(C(F)F)cnnc2[S])CCOCC(F)C1   CC1(N(CC(=O)O)c2c(C(F)F)cnnc2[S-])CCOCC(F)C1   3.555
CC1(N(CC([O])N(O)CN)c2cnc(F)nc2)CO1           CC1(N(CC([O-])N(O)CN)c2cnc(F)nc2)CO1           3.728